Reaction enthalpies from bond strengths, calculated (isolated molecules, 298.15 K, bond dissociation enthalpies in kcal/mol, from a machine-learned potential, ±0.5 kcal/mol):

CC(F)c1ccccc1 + ClCl -> CC(F)c1ccc(Cl)cc1 + Cl; broken C-H in CC(F)c1ccccc1 112.9, Cl-Cl in ClCl 57.8; formed C-Cl in CC(F)c1ccc(Cl)cc1 97.1, H-Cl in Cl 103.0; ΔH 170.7 - 200.1 = -29.4 kcal/mol

NCCC=CC(N)=O + CCl -> CN + NC(=O)C=CCCCl; broken N-C in NCCC=CC(N)=O 87.2, C-Cl in CCl 83.6; formed N-C in CN 84.2, C-Cl in NC(=O)C=CCCCl 84.7; ΔH 170.8 - 168.9 = 1.9 kcal/mol

CN=NCC(C)C + CCl -> CC(C)C + CN=NCCl; broken C-C in CN=NCC(C)C 76.6, C-Cl in CCl 83.6; formed C-C in CC(C)C 88.2, C-Cl in CN=NCCl 70.3; ΔH 160.2 - 158.5 = 1.7 kcal/mol